## Geometry, computed (isolated molecules, Å, at the energy minimum)

20
C9H9NSi
H 1.6983 -2.8696 3.4597
N 1.8682 4.1053 -1.3043
C 0.1353 2.1933 -1.0421
H 0.0044 -3.8690 2.0626
C -1.7040 0.1525 -0.7507
H 2.3293 -3.9460 1.4226
H 1.4467 1.0093 0.1577
Si 1.2820 -3.1297 2.0675
H -0.9850 -1.8787 0.7163
H -2.4248 -0.6463 -0.6354
C -0.4483 0.0229 -0.1513
C -0.1447 -1.1988 0.6082
H -1.3640 3.1941 -2.2134
C -2.0383 1.2812 -1.4905
C 1.0376 -1.5404 1.1460
C -1.1214 2.3094 -1.6438
H -3.0146 1.3587 -1.9461
H 1.8791 -0.8640 1.0252
C 0.4703 1.0636 -0.3015
C 1.0938 3.2523 -1.1868

Structure: N#Cc1cccc(/C=C/[SiH3])c1

20
C9H9NSi
H 0.1626 1.4271 -3.3638
H -2.3714 -0.1870 3.8026
C 1.4524 0.9140 -1.7243
H -2.0274 0.9185 1.6862
H -1.7889 0.2339 -2.4042
C 2.5933 1.5830 -2.2812
C 0.6175 -1.0480 1.3675
C -0.3176 -1.1485 2.3277
C 0.4669 -0.3859 0.0634
C 0.2381 0.9201 -2.4135
H 2.5174 0.2627 0.0185
H -0.0120 -1.6865 3.2201
N 3.5144 2.1223 -2.7305
H -1.5834 -0.9444 -0.2564
C 1.5685 0.2591 -0.5002
C -0.7373 -0.3950 -0.6459
H 1.6027 -1.4660 1.5521
H -3.0313 -1.2549 1.7661
Si -2.0137 -0.3797 2.3851
C -0.8508 0.2551 -1.8691

Structure: N#Cc1cccc(/C=C\[SiH3])c1

27
C10H10F3NO2S
H -1.4595 3.8898 -1.7292
F 1.3612 1.0127 -2.5375
C -1.8754 0.6076 1.0743
C -1.2404 -0.6360 1.0517
H 2.4290 -3.7895 -0.5240
C 0.3223 0.2508 -0.5678
H 3.7042 -2.9336 0.3892
C 0.6066 -2.1188 0.3247
O 0.0446 -3.1904 0.3935
F 1.4824 -1.0899 -2.1395
H 2.4018 -3.8060 1.2491
F 2.6600 0.3089 -0.9877
H -1.9411 5.2076 -0.6505
C -0.0945 -0.8113 0.2471
C 2.6592 -3.2191 0.3719
H -0.3967 4.3836 -0.3797
H -2.7367 0.7436 1.7169
C -1.4271 1.6606 0.2903
S -2.3237 3.1633 0.4059
C -0.3321 1.4734 -0.5554
N -1.6974 -1.6435 1.8739
H -1.4856 -2.5781 1.5632
C 1.4649 0.1115 -1.5498
H -2.6319 -1.5191 2.2198
C -1.4258 4.2520 -0.7047
O 1.9302 -1.9858 0.3695
H 0.0016 2.2553 -1.2154

Structure: COC(=O)c1c(N)cc(SC)cc1C(F)(F)F